# Isomers of C4H7ClN3P (calculated, isolated molecules, 298.15 K, ±0.018 eV)

{"isomer": "CP(C)c1n[nH]nc1Cl", "delta_h_relative_to_the_lowest_isomer_listed_ev": 0.000}
{"isomer": "CP(C)c1[nH]nnc1Cl", "delta_h_relative_to_the_lowest_isomer_listed_ev": 0.072}